Distorted molecules, calculated positions (Å) and forces (eV/Å, ±0.009). Atoms in the order of the SMILES, hydrogens last

COc1ccc(/C=C/C(=O)OCCC(=O)O)cc1

Energy above the relaxed shape: 7.877 eV

atom  x (Å)   y (Å)   z (Å)   Fx (eV/Å)  Fy (eV/Å)  Fz (eV/Å)
C1    5.544   3.450   0.969   -3.681     3.643      -1.575
O2    4.597   3.141   -0.145  4.063      1.331      -0.207
C3    3.557   2.495   0.122   -6.175     -3.853     2.253
C4    2.760   1.889   -1.045  2.943      3.686      1.778
C5    1.525   1.383   -0.883  2.501      0.223      8.250
C6    1.099   0.991   0.507   3.849      4.076      -2.498
C7    -0.132  0.395   0.694   0.593      -0.696     1.769
C8    -0.976  -0.071  -0.184  -2.741     -0.358     -0.396
C9    -2.234  -0.601  0.300   -2.936     -3.698     2.073
O10   -2.607  -1.014  1.451   1.671      2.026      -3.405
O11   -3.065  -0.906  -0.799  -0.153     -0.619     1.542
C12   -4.309  -1.685  -0.465  -0.869     2.714      -5.327
C13   -4.138  -3.124  -0.323  2.623      -0.065     1.757
C14   -3.811  -3.786  -1.570  4.156      -4.666     3.443
O15   -3.822  -3.479  -2.663  -1.357     2.287      -5.254
O16   -3.027  -5.064  -1.305  -2.557     5.881      9.253
C17   1.927   1.523   1.584   -5.718     -4.624     1.542
C18   3.028   2.245   1.592   -11.406    -2.385     -23.006
H19   4.948   4.286   1.531   1.547      -1.723     -0.386
H20   5.820   2.616   1.504   0.267      -1.858     1.248
H21   6.347   3.881   0.431   0.870      0.393      -0.144
H22   3.164   2.220   -2.011  -0.178     -0.561     0.272
H23   1.068   0.950   -1.591  -3.530     -2.534     -5.459
H24   -0.432  0.117   1.672   -0.060     0.216      1.232
H25   -1.004  0.002   -1.223  0.572      0.329      -1.531
H26   -4.813  -1.205  0.305   -0.641     0.627      1.518
H27   -4.939  -1.491  -1.497  1.375      -0.270     2.561
H28   -5.003  -3.637  0.037   -0.453     -0.101     0.980
H29   -3.201  -3.180  0.343   -1.654     -0.869     -0.555
H30   -2.973  -5.413  -2.067  0.740      -3.981     -8.828
H31   1.458   1.035   2.534   1.290      1.435      -1.016
H32   3.552   2.367   2.183   15.048     3.994      18.117

B(C[C@H]1CO1)c1ccncc1

Energy above the relaxed shape: 3.163 eV

atom  x (Å)   y (Å)   z (Å)   Fx (eV/Å)  Fy (eV/Å)  Fz (eV/Å)
B1    -0.655  -0.397  -1.015  -3.016     1.783      -1.661
C2    -2.082  0.301   -0.713  -1.289     1.080      -4.623
C3    -1.542  1.666   -1.230  1.632      -4.650     3.126
C4    -0.368  2.118   -0.502  -0.097     2.469      -3.237
O5    -0.214  1.114   -1.670  0.916      2.446      0.643
C6    0.277   -0.766  0.074   3.228      -1.436     -1.411
C7    0.015   -1.033  1.330   -1.663     1.254      8.116
C8    1.055   -1.278  2.389   -2.030     -0.838     -3.755
N9    2.276   -1.494  1.904   0.584      -0.719     2.310
C10   2.599   -1.523  0.583   -1.612     2.481      0.092
C11   1.610   -1.071  -0.338  0.097      -1.278     6.689
H12   -0.737  -0.942  -2.016  0.488      -1.289     -1.056
H13   -3.065  0.066   -1.294  1.886      -0.102     1.187
H14   -2.243  0.484   0.244   -1.490     0.257      4.526
H15   -1.991  2.303   -1.851  -1.668     2.238      -2.576
H16   -0.094  3.224   -0.789  0.098      -2.554     0.608
H17   -0.046  1.717   0.404   0.323      -0.520     1.311
H18   -0.960  -0.723  1.925   1.310      -0.856     -1.941
H19   0.600   -1.435  3.448   1.875      0.389      -1.675
H20   3.697   -1.546  0.408   -1.122     -0.485     -0.285
H21   1.734   -1.025  -1.283  1.548      0.331      -6.388